Conformers of FC(F)CCC1CCC1, computed (gas phase, atoms numbered as in the SMILES, hydrogens last, from a machine-learned potential, ±0.004 eV)

| conformer | shape | ΔE (eV) |
| --- | --- | --- |
| 1 | F1-C2-C4-C5 178°; C2-C4-C5-C6 -180°; C4-C5-C6-C7 -69° | 0.000 |
| 2 | F1-C2-C4-C5 61°; C2-C4-C5-C6 65°; C4-C5-C6-C7 63° | 0.020 |
| 3 | F1-C2-C4-C5 -64°; C2-C4-C5-C6 -179°; C4-C5-C6-C7 -75° | 0.034 |
| 4 | F1-C2-C4-C5 179°; C2-C4-C5-C6 68°; C4-C5-C6-C7 171° | 0.059 |
| 5 | F1-C2-C4-C5 59°; C2-C4-C5-C6 -180°; C4-C5-C6-C7 -54° | 0.070 |